**Geometry and vibrations (computed, gas phase, Å, at the energy minimum)**

O=[N+]([O-])OC/C=C\CC(F)(F)F, C5H6F3NO3

Vibrational wavenumbers, cm⁻¹: 34, 48, 59, 72, 96, 171, 218, 298, 352, 392, 408, 471, 530, 544, 574, 604, 655, 684, 769, 780, 864, 873, 932, 959, 1000, 1014, 1041, 1091, 1170, 1189, 1264, 1287, 1302, 1313, 1316, 1378, 1392, 1448, 1480, 1504, 1704, 1719, 3088, 3097, 3143, 3160, 3171, 3190
Zero-point energy: 322 kJ/mol
Entropy at 298.15 K (vibrations below 60 cm^-1 counted as 60): 450.9 J/(mol K)
Rotational constants (GHz): 2.173, 0.420, 0.404

18
O=[N+]([O-])OC/C=C\CC(F)(F)F
F -0.6943 -1.0123 -3.2275
H -1.7750 0.6472 1.5803
F -0.6877 -2.6861 -1.8702
O -0.2280 1.8215 1.9546
C 0.0060 -0.4832 1.2422
C -0.7912 0.7728 1.1331
O 1.2042 2.1101 0.2606
O 1.4637 3.1666 2.1421
H 1.3815 -1.0811 -1.7440
C 0.5503 -1.1526 0.2252
H 0.1256 -0.8698 2.2467
N 0.9170 2.4098 1.3943
F -1.8530 -0.9317 -1.4135
H 1.0725 -2.0747 0.4430
H -0.9122 1.1266 0.1150
C -0.6905 -1.3500 -1.9342
H 0.4215 0.3332 -1.3306
C 0.4897 -0.7463 -1.2173

OCC/C=C/CCO, C6H12O2

Vibrational wavenumbers, cm⁻¹: 29, 80, 102, 131, 177, 230, 265, 322, 349, 385, 454, 493, 531, 817, 827, 885, 905, 935, 998, 1015, 1069, 1095, 1101, 1110, 1138, 1192, 1215, 1242, 1253, 1298, 1325, 1333, 1363, 1376, 1394, 1434, 1451, 1475, 1480, 1523, 1530, 1718, 3001, 3005, 3033, 3037, 3052, 3088, 3092, 3104, 3122, 3158, 3793, 3862
Zero-point energy: 463 kJ/mol
Entropy at 298.15 K (vibrations below 60 cm^-1 counted as 60): 406.6 J/(mol K)
Rotational constants (GHz): 3.662, 0.878, 0.778

20
OCC/C=C/CCO
H 2.1258 0.7263 -1.1086
H 2.9325 -0.8063 -0.7598
H 0.8229 -1.7050 0.2723
C -2.6425 -0.0025 0.0804
H -0.2736 0.6708 -1.3013
H 2.7231 -0.3763 1.6722
H 0.8699 1.1320 1.3025
H -3.5837 -0.5390 0.2255
H -2.0317 -1.1909 -1.5668
O -2.8327 1.1222 -0.7677
H 3.6193 0.9109 0.8612
C 2.6402 0.4448 0.9519
O 1.7680 1.4480 1.4391
C 0.8498 -0.7677 -0.2784
C -0.2927 -0.2649 -0.7527
C -1.6313 -0.9142 -0.5887
H -3.4436 1.7262 -0.3443
C 2.1836 -0.0984 -0.3972
H -2.2704 0.3118 1.0603
H -1.5330 -1.8279 -0.0000

OCC/C=C\CCO, C6H12O2

Vibrational wavenumbers, cm⁻¹: 61, 105, 130, 147, 239, 250, 299, 330, 399, 455, 529, 607, 617, 731, 842, 873, 896, 928, 1000, 1007, 1027, 1053, 1096, 1109, 1125, 1179, 1227, 1246, 1271, 1294, 1344, 1360, 1390, 1395, 1411, 1442, 1448, 1479, 1493, 1517, 1519, 1713, 3010, 3022, 3034, 3046, 3083, 3099, 3104, 3110, 3131, 3154, 3750, 3810
Zero-point energy: 466 kJ/mol
Entropy at 298.15 K (vibrations below 60 cm^-1 counted as 60): 391.1 J/(mol K)
Rotational constants (GHz): 2.793, 1.469, 1.080

20
OCC/C=C\CCO
H 1.2904 0.1192 1.4247
H -0.1169 -1.9966 -1.1277
H -0.4113 -1.0581 1.1810
C -1.8369 -1.5021 -0.3598
C -1.1311 0.7930 0.3597
C 1.3602 1.0051 0.7953
H -2.0729 -2.5009 0.0159
H 3.2045 0.3489 -0.1160
H 0.7660 -0.1623 -1.4257
H 1.8698 1.7791 1.3731
C 0.0062 1.4950 0.3812
C -1.3310 -0.6286 0.7831
O -0.9237 -1.5793 -1.4419
H -2.7501 -1.0792 -0.7766
H -0.0302 2.5159 0.0153
H -2.0763 -0.6689 1.5830
H 2.3265 1.5593 -1.0539
C 2.2119 0.6698 -0.4258
O 1.6658 -0.4007 -1.1724
H -2.0208 1.2914 -0.0125

SC/C=C/CCc1ccccc1, C11H14S

Vibrational wavenumbers, cm⁻¹: 20, 46, 55, 85, 137, 151, 224, 260, 286, 348, 372, 410, 417, 489, 499, 572, 629, 710, 711, 762, 775, 807, 818, 859, 895, 917, 957, 984, 986, 1003, 1006, 1010, 1019, 1050, 1071, 1098, 1112, 1162, 1174, 1198, 1221, 1233, 1236, 1267, 1317, 1326, 1337, 1358, 1371, 1379, 1482, 1486, 1487, 1496, 1533, 1632, 1653, 1720, 2688, 3032, 3039, 3060, 3078, 3090, 3114, 3123, 3152, 3165, 3168, 3185, 3193, 3207
Zero-point energy: 574 kJ/mol
Entropy at 298.15 K (vibrations below 60 cm^-1 counted as 60): 461.4 J/(mol K)
Rotational constants (GHz): 0.954, 0.648, 0.450

26
SC/C=C/CCc1ccccc1
H 2.3687 -0.3955 1.2428
H 0.8286 -1.3393 2.9394
C -2.0041 1.9194 1.5004
H -1.2323 1.9424 -0.7413
C 0.1466 -0.1720 -3.0047
H -0.2349 0.0655 -3.9875
C 0.4418 -1.0649 1.9555
C 0.4231 -1.7350 -1.1917
S -2.3907 2.3719 -0.2241
H 0.4296 1.1109 2.3409
C 0.8592 0.7778 -2.2818
C 1.5991 -1.1086 0.9409
H -0.3081 -1.8083 1.6791
H -2.0536 -0.2595 1.2055
H 1.8981 1.2142 -0.4553
H 1.0358 1.7580 -2.7028
C -1.4310 0.5473 1.5778
H -1.3262 2.6513 1.9345
C -0.0682 -1.4323 -2.4561
H -2.9605 1.9875 2.0185
C 1.1347 -0.7889 -0.4533
C -0.1934 0.2874 2.0003
C 1.3471 0.4690 -1.0152
H 2.0531 -2.1007 0.9633
H 0.2531 -2.7185 -0.7711
H -0.6157 -2.1792 -3.0137

[N-]=[N+]=NC/C=C\CC(F)(F)F, C5H6F3N3

Vibrational wavenumbers, cm⁻¹: 12, 26, 52, 74, 136, 190, 266, 306, 384, 400, 489, 528, 544, 573, 582, 644, 689, 781, 865, 909, 926, 976, 1012, 1016, 1087, 1162, 1186, 1236, 1272, 1287, 1294, 1320, 1362, 1388, 1445, 1479, 1519, 1714, 2169, 3068, 3082, 3138, 3142, 3168, 3187
Zero-point energy: 312 kJ/mol
Entropy at 298.15 K (vibrations below 60 cm^-1 counted as 60): 436.1 J/(mol K)
Rotational constants (GHz): 2.174, 0.538, 0.507

17
[N-]=[N+]=NC/C=C\CC(F)(F)F
C -0.6781 -0.8411 0.9304
H -2.6264 -0.9363 0.0641
C -1.5879 -0.9615 -0.2508
H -1.4398 -0.1554 -0.9690
C 1.0002 0.7333 -0.1156
F -0.4534 2.5578 0.2282
N -1.4319 -2.2744 -0.9291
F 1.4026 2.5595 1.3235
C 0.8358 2.2059 0.1640
N 0.7478 -2.7619 -1.7092
F 1.4008 2.9444 -0.7973
C 0.4428 -0.1182 0.9853
N -0.2792 -2.4783 -1.3185
H 0.5305 0.5385 -1.0764
H 1.0152 -0.1294 1.9038
H -0.9481 -1.4363 1.7937
H 2.0690 0.5536 -0.2270

BrC/C=N/CBr, C3H5Br2N

Vibrational wavenumbers, cm⁻¹: 34, 74, 84, 262, 305, 383, 494, 658, 682, 849, 940, 982, 1054, 1105, 1188, 1224, 1236, 1280, 1389, 1474, 1501, 1709, 3044, 3055, 3107, 3166, 3192
Zero-point energy: 206 kJ/mol
Entropy at 298.15 K (vibrations below 60 cm^-1 counted as 60): 379.1 J/(mol K)
Rotational constants (GHz): 11.123, 0.297, 0.293

11
BrC/C=N/CBr
C -1.5638 0.8938 -0.4748
Br -2.0846 2.3408 0.7160
Br 2.0871 -2.3301 -0.5833
H -2.1558 0.0285 -0.1755
N -0.1435 0.6988 -0.3841
H 2.2865 0.1165 -0.1086
H -1.8295 1.2280 -1.4706
C 1.6829 -0.6634 0.3387
C 0.2338 -0.3713 0.1859
H 1.9553 -0.8292 1.3766
H -0.4684 -1.1124 0.5798